**Bonds broken and formed (calculated, gas phase, 298.15 K, bond dissociation enthalpies in kcal/mol, ±0.6 kcal/mol)**

CSC(N)C(=O)OCC(C)(C)C + bromine, BrBr → CSC(N)C(=O)OCBr + CC(C)(C)Br; broken C-C in CSC(N)C(=O)OCC(C)(C)C 88.3, Br-Br in bromine, BrBr 46.0; formed C-Br in CSC(N)C(=O)OCBr 67.0, C-Br in CC(C)(C)Br 71.1; ΔH 134.3 - 138.1 = -3.8 kcal/mol